Conformers (calculated, gas phase, atoms numbered as in the SMILES, hydrogens last, ±0.1 kcal/mol)

Nc1ccc(NC(=S)NC(F)(F)F)cc1

{"conformer": "1", "shape": "H16-N1-C2-C3 -26°; C4-C5-N6-C7 -53°; C5-N6-C7-S8 -2°; N6-C7-N9-C10 -31°; C7-N9-C10-F11 -50°", "delta_e_kcal_per_mol": 0.00}
{"conformer": "2", "shape": "H16-N1-C2-C3 158°; C4-C5-N6-C7 -112°; C5-N6-C7-S8 -177°; N6-C7-N9-C10 178°; C7-N9-C10-F11 -61°", "delta_e_kcal_per_mol": 0.27}
{"conformer": "3", "shape": "H16-N1-C2-C3 158°; C4-C5-N6-C7 127°; C5-N6-C7-S8 156°; N6-C7-N9-C10 -44°; C7-N9-C10-F11 -19°", "delta_e_kcal_per_mol": 2.50}
{"conformer": "4", "shape": "H16-N1-C2-C3 157°; C4-C5-N6-C7 -60°; C5-N6-C7-S8 0°; N6-C7-N9-C10 -176°; C7-N9-C10-F11 177°", "delta_e_kcal_per_mol": 3.99}

Nc1ccc(NC(=S)NC2CCC2)cc1

{"conformer": "1", "shape": "H16-N1-C2-C3 26°; C4-C5-N6-C7 67°; C5-N6-C7-S8 179°; N6-C7-N9-C10 177°; C7-N9-C10-C11 -85°", "delta_e_kcal_per_mol": 0.00}
{"conformer": "2", "shape": "H16-N1-C2-C3 -26°; C4-C5-N6-C7 67°; C5-N6-C7-S8 177°; N6-C7-N9-C10 176°; C7-N9-C10-C11 169°", "delta_e_kcal_per_mol": 0.11}
{"conformer": "3", "shape": "H16-N1-C2-C3 157°; C4-C5-N6-C7 -117°; C5-N6-C7-S8 179°; N6-C7-N9-C10 177°; C7-N9-C10-C11 -84°", "delta_e_kcal_per_mol": 0.12}
{"conformer": "4", "shape": "H16-N1-C2-C3 -157°; C4-C5-N6-C7 -115°; C5-N6-C7-S8 179°; N6-C7-N9-C10 179°; C7-N9-C10-C11 -79°", "delta_e_kcal_per_mol": 1.56}
{"conformer": "5", "shape": "H16-N1-C2-C3 -157°; C4-C5-N6-C7 112°; C5-N6-C7-S8 -178°; N6-C7-N9-C10 -180°; C7-N9-C10-C11 -80°", "delta_e_kcal_per_mol": 1.57}

Nc1ccc(NC(=S)NCl)cc1

{"conformer": "1", "shape": "H13-N1-C2-C3 -27°; C4-C5-N6-C7 133°; C5-N6-C7-S8 1°; N6-C7-N9-Cl10 30°", "delta_e_kcal_per_mol": 0.00}
{"conformer": "2", "shape": "H13-N1-C2-C3 27°; C4-C5-N6-C7 -143°; C5-N6-C7-S8 -158°; N6-C7-N9-Cl10 47°", "delta_e_kcal_per_mol": 2.01}
{"conformer": "3", "shape": "H13-N1-C2-C3 158°; C4-C5-N6-C7 -65°; C5-N6-C7-S8 -177°; N6-C7-N9-Cl10 -165°", "delta_e_kcal_per_mol": 3.72}
{"conformer": "4", "shape": "H13-N1-C2-C3 -27°; C4-C5-N6-C7 123°; C5-N6-C7-S8 1°; N6-C7-N9-Cl10 -171°", "delta_e_kcal_per_mol": 6.57}

Nc1ccc(NC(=S)N[SiH3])cc1

{"conformer": "1", "shape": "H13-N1-C2-C3 26°; C4-C5-N6-C7 -113°; C5-N6-C7-S8 180°; N6-C7-N9-Si10 179°", "delta_e_kcal_per_mol": 0.00}
{"conformer": "2", "shape": "H13-N1-C2-C3 156°; C4-C5-N6-C7 -125°; C5-N6-C7-S8 -1°; N6-C7-N9-Si10 180°", "delta_e_kcal_per_mol": 3.24}
{"conformer": "3", "shape": "H13-N1-C2-C3 -158°; C4-C5-N6-C7 -128°; C5-N6-C7-S8 -153°; N6-C7-N9-Si10 28°", "delta_e_kcal_per_mol": 4.59}
{"conformer": "4", "shape": "H13-N1-C2-C3 -27°; C4-C5-N6-C7 126°; C5-N6-C7-S8 1°; N6-C7-N9-Si10 -20°", "delta_e_kcal_per_mol": 6.21}
{"conformer": "5", "shape": "H13-N1-C2-C3 -26°; C4-C5-N6-C7 -53°; C5-N6-C7-S8 1°; N6-C7-N9-Si10 -20°", "delta_e_kcal_per_mol": 6.41}

O=C(O)CNC(=S)NC(F)F

{"conformer": "1", "shape": "O1-C2-O3-H12 0°; O1-C2-C4-N5 2°; C2-C4-N5-C6 -177°; C4-N5-C6-S7 -2°; N5-C6-N8-C9 173°", "delta_e_kcal_per_mol": 0.00}
{"conformer": "2", "shape": "O1-C2-O3-H12 0°; O1-C2-C4-N5 1°; C2-C4-N5-C6 -178°; C4-N5-C6-S7 1°; N5-C6-N8-C9 23°", "delta_e_kcal_per_mol": 0.48}
{"conformer": "3", "shape": "O1-C2-O3-H12 1°; O1-C2-C4-N5 -16°; C2-C4-N5-C6 -77°; C4-N5-C6-S7 -6°; N5-C6-N8-C9 24°", "delta_e_kcal_per_mol": 2.26}
{"conformer": "4", "shape": "O1-C2-O3-H12 2°; O1-C2-C4-N5 40°; C2-C4-N5-C6 -89°; C4-N5-C6-S7 -149°; N5-C6-N8-C9 -180°; hydrogen bond N8-H···O1 1.96 Å", "delta_e_kcal_per_mol": 2.40}

17
O=C(O)CNC(=S)NC(F)F conformer 1, 0.00 kcal/mol
O 0.3718 1.6306 -2.5574
C 1.2727 0.8762 -2.2938
O 2.3667 0.7287 -3.0479
C 1.3182 -0.0132 -1.0815
N 0.1002 0.1755 -0.3446
C -0.1376 -0.4324 0.8303
S 0.9357 -1.4877 1.5265
N -1.3390 -0.0753 1.3896
C -1.8661 -0.6888 2.5413
F -2.7577 -1.6602 2.2152
F -2.5689 0.2356 3.2355
H 2.2763 1.3292 -3.7988
H 2.1946 0.2382 -0.4819
H 1.4426 -1.0505 -1.3944
H -0.5301 0.8690 -0.7200
H -2.0030 0.4411 0.8345
H -1.0764 -1.1160 3.1475

17
O=C(O)CNC(=S)NC(F)F conformer 2, 0.48 kcal/mol
O 2.4591 0.4322 -0.7507
C 1.6808 0.5164 -1.6639
O 2.0262 0.8652 -2.9095
C 0.2055 0.2418 -1.5640
N -0.0991 -0.1006 -0.2025
C -1.3356 -0.4328 0.1789
S -2.6334 -0.5118 -0.8486
N -1.4957 -0.7475 1.5199
C -0.6552 -0.3262 2.5617
F 0.5890 -0.8577 2.4291
F -0.4662 1.0205 2.5719
H 2.9785 1.0247 -2.9018
H -0.0595 -0.5663 -2.2480
H -0.3534 1.1197 -1.8904
H 0.6836 -0.1326 0.4353
H -2.4562 -0.9188 1.7631
H -1.0684 -0.6263 3.5196

17
O=C(O)CNC(=S)NC(F)F conformer 3, 2.26 kcal/mol
O -2.4675 -0.6699 -0.0178
C -2.2814 0.4133 0.4624
O -3.1898 1.0813 1.1904
C -1.0235 1.2376 0.2806
N 0.0736 0.4468 -0.2081
C 0.7450 -0.3808 0.6393
S 0.4968 -0.4702 2.2675
N 1.6941 -1.1486 0.0134
C 2.2937 -0.7851 -1.2131
F 3.4268 -1.4917 -1.3428
F 1.4870 -1.1094 -2.2638
H -3.9716 0.5172 1.2451
H -1.2404 2.0283 -0.4371
H -0.7537 1.6945 1.2280
H -0.0162 0.1196 -1.1585
H 2.2214 -1.7627 0.6111
H 2.5057 0.2796 -1.2964

17
O=C(O)CNC(=S)NC(F)F conformer 4, 2.40 kcal/mol
O -1.0420 1.2060 1.3432
C -0.0054 0.8944 1.8720
O 0.2786 1.1606 3.1512
C 1.1015 0.1088 1.2022
N 1.3271 0.4849 -0.1770
C 0.6761 -0.0674 -1.2433
S 1.4110 -0.1958 -2.7196
N -0.5893 -0.4844 -0.9501
C -1.4162 -1.0834 -1.9242
F -2.2754 -1.9167 -1.2924
F -2.1841 -0.1622 -2.5527
H -0.4947 1.6009 3.5286
H 0.8244 -0.9468 1.2803
H 2.0233 0.2527 1.7575
H 2.2642 0.7619 -0.4147
H -1.0695 0.0074 -0.2010
H -0.8294 -1.6209 -2.6600

O=C(O)CNC(=S)NCc1ccccc1

{"conformer": "1", "shape": "O1-C2-O3-H16 0°; O1-C2-C4-N5 2°; C2-C4-N5-C6 -175°; C4-N5-C6-S7 -4°; N5-C6-N8-C9 8°", "delta_e_kcal_per_mol": 0.00}
{"conformer": "2", "shape": "O1-C2-O3-H16 0°; O1-C2-C4-N5 -3°; C2-C4-N5-C6 175°; C4-N5-C6-S7 3°; N5-C6-N8-C9 -175°", "delta_e_kcal_per_mol": 1.14}
{"conformer": "3", "shape": "O1-C2-O3-H16 1°; O1-C2-C4-N5 -5°; C2-C4-N5-C6 -96°; C4-N5-C6-S7 -15°; N5-C6-N8-C9 -19°", "delta_e_kcal_per_mol": 1.69}
{"conformer": "4", "shape": "O1-C2-O3-H16 -1°; O1-C2-C4-N5 12°; C2-C4-N5-C6 82°; C4-N5-C6-S7 14°; N5-C6-N8-C9 -175°", "delta_e_kcal_per_mol": 2.28}
{"conformer": "5", "shape": "O1-C2-O3-H16 1°; O1-C2-C4-N5 -12°; C2-C4-N5-C6 -84°; C4-N5-C6-S7 -14°; N5-C6-N8-C9 -3°", "delta_e_kcal_per_mol": 2.70}